# Conformers, computed (isolated molecules, atoms numbered as in the SMILES, hydrogens last, ±0.4 kJ/mol)

## CC(=O)CCC(=O)/N=C/Cl

conformer,shape,ΔE (kJ/mol)
1,C1-C2-C4-C5 -179°; C2-C4-C5-C6 60°; C4-C5-C6-O7 38°; C5-C6-N8-C9 110°,0.00
2,C1-C2-C4-C5 -176°; C2-C4-C5-C6 -62°; C4-C5-C6-O7 -38°; C5-C6-N8-C9 -110°,0.04
3,C1-C2-C4-C5 -169°; C2-C4-C5-C6 -59°; C4-C5-C6-O7 151°; C5-C6-N8-C9 128°,6.23

## CCS(=O)(=O)c1cnsc1

conformer,shape,ΔE (kJ/mol)
1,C1-C2-S3-O4 -179°; C2-S3-C6-C7 -81°,0.00
2,C1-C2-S3-O4 65°; C2-S3-C6-C7 -86°,1.48

## NS(=O)(=O)c1coc(O)c1

conformer,shape,ΔE (kJ/mol)
1,H11-N1-S2-O3 -10°; N1-S2-C5-C6 -115°; O7-C8-O9-H14 -3°,0.00
2,H11-N1-S2-O3 -178°; N1-S2-C5-C6 108°; O7-C8-O9-H14 8°,0.80
3,H11-N1-S2-O3 -50°; N1-S2-C5-C6 -105°; O7-C8-O9-H14 -176°,3.70
4,H11-N1-S2-O3 -3°; N1-S2-C5-C6 0°; O7-C8-O9-H14 179°,5.51